Reaction thermochemistry (calculated, gas phase, 298.15 K, from a machine-learned potential, ±0.6 kcal/mol)

reaction                                                                         type                                               ΔH (kcal/mol)  ΔG (kcal/mol)  log10 K
NC(Cl)(CCO)C(=O)NCO + hydrogen chloride, Cl -> NC(CCO)C(=O)NCO + chlorine, ClCl  reverse of the chlorination of a saturated carbon  29.8           29.1           -21.3
NC(CC=O)C(=O)NCO + hydrogen, [H][H] -> NC(CCO)C(=O)NCO                           reverse of the loss of hydrogen from the alcohol   -17.7          -8.8           6.5
CC(N)CCO + O=CNCO -> NC(CCO)C(=O)NCO + methane, C                                reverse of the exchange of groups with methane     -9.1           -7.0           5.2
NC(CCO)C(=O)NC=O + hydrogen, [H][H] -> NC(CCO)C(=O)NCO                           reverse of the loss of hydrogen from the alcohol   -11.3          -2.3           1.7
NC(CCO)C(=O)O + NCO -> NC(CCO)C(=O)NCO + water, O                                reverse of the hydrolysis of the C(=O)-N bond      -6.8           -5.0           3.7
CCC(N)C(=O)NCO + methanol, CO -> NC(CCO)C(=O)NCO + methane, C                    reverse of the exchange of groups with methane     -7.4           -4.8           3.5
NC(CCO)C(=O)NC(O)Cl + hydrogen chloride, Cl -> NC(CCO)C(=O)NCO + chlorine, ClCl  reverse of the chlorination of a saturated carbon  30.7           29.9           -21.9
C=CC(N)C(=O)NCO + water, O -> NC(CCO)C(=O)NCO                                    reverse of the loss of water                       -10.7          0.7            -0.5